**Enthalpies of isomers, calculated (gas phase, 298.15 K)**

C7H14N2O2 (±0.5 kcal/mol)

isomer,relative enthalpy (kcal/mol)
COC1CCN(C(N)=O)CC1,0.0
CC/C(=N\CNC(C)=O)OC,6.9
COC(=O)[C@@H]1CCN(CN)C1,12.0
OC[C@@]12CCCN[C@@H]1OCN2,18.5
C[C@@]1(CC/C=N\O)COCN1,55.2
O=[N+]([O-])[C@@H]1CCCCCNC1,73.9

C20H26N2O2 (±0.3 kcal/mol)

isomer,relative enthalpy (kcal/mol)
C=C[C@@H]1CC[C@@](OCC)(OCc2cccc3cnc(C)cc23)CN1,0.0
C=C[C@@H]1CC[C@](OCC)(OCc2cccc3cnc(C)cc23)CN1,0.4

C14H26N2 (±0.3 kcal/mol)

isomer,relative enthalpy (kcal/mol)
C1CC[C@@H]2NCN[C@H]3CCCCCC23CC1,0.0
C1CC[C@@H]2NCN[C@@H]3CCCCC[C@@]23CC1,0.2

C13H16N4O5S (±0.3 kcal/mol)

isomer,relative enthalpy (kcal/mol)
O=C(O/C=N\O)[C@@]1(OCc2cnnnc2)OC[C@@H]2CCCS[C@@H]21,0.0
O=C(O/C=N/O)[C@@]1(OCc2cnnnc2)OC[C@@H]2CCCS[C@@H]21,1.2
O=C(O/C=N/O)[C@@]1(OCc2cnnnc2)OC[C@H]2CCCS[C@H]21,1.6
O=C(O/C=N/O)[C@@]1(OCc2cnnnc2)OC[C@H]2CCCS[C@@H]21,1.8

C6H14BNO2Si (±0.5 kcal/mol)

isomer,relative enthalpy (kcal/mol)
C[Si](C)(C)[C@@H](C#N)CB(O)O,0.0
C[Si](C)(C)C[C@@H](C#N)B(O)O,1.9

C11H16O (±0.5 kcal/mol)

isomer,relative enthalpy (kcal/mol)
CC(C)(C)c1ccc(CO)cc1,0.0
CC(C)(C)c1ccccc1CO,5.8
COc1ccc(C(C)(C)C)cc1,6.6
COc1ccccc1C(C)(C)C,8.1
CC(C)(C)c1cocc1C1CC1,32.1